# Conformers, calculated (gas phase, atoms numbered as in the SMILES, hydrogens last, machine-learned potential, ±0.4 kJ/mol)

## C=C(S)/C=C/c1ccc(F)cc1

conformer	shape	relative energy (kJ/mol)
1	C1-C2-S3-H15 -138°; C1-C2-C4-C5 -171°; C4-C5-C6-C7 -171°	0.0
2	C1-C2-S3-H15 -2°; C1-C2-C4-C5 179°; C4-C5-C6-C7 169°	0.2
3	C1-C2-S3-H15 147°; C1-C2-C4-C5 -42°; C4-C5-C6-C7 -13°	8.0
4	C1-C2-S3-H15 11°; C1-C2-C4-C5 36°; C4-C5-C6-C7 -5°	11.3

## CS(=O)(=O)[C@H]1CCCNC[C@@H]1CCc1nncc2c1CCCCC2

conformer	shape	relative energy (kJ/mol)
1	C1-S2-C5-C6 61°; C10-C11-C12-C13 63°; C11-C12-C13-C14 45°; C12-C13-C14-N15 -105°	0.0
2	C1-S2-C5-C6 161°; C10-C11-C12-C13 93°; C11-C12-C13-C14 70°; C12-C13-C14-N15 2°	6.5
3	C1-S2-C5-C6 47°; C10-C11-C12-C13 62°; C11-C12-C13-C14 169°; C12-C13-C14-N15 105°	8.8
4	C1-S2-C5-C6 46°; C10-C11-C12-C13 165°; C11-C12-C13-C14 180°; C12-C13-C14-N15 4°	12.4
5	C1-S2-C5-C6 50°; C10-C11-C12-C13 168°; C11-C12-C13-C14 -178°; C12-C13-C14-N15 -93°	12.5

## C#C[C@H]1COC(=O)[C@H]1S

conformer	shape	relative energy (kJ/mol)
1	C6-C8-S9-H15 -48°	0.0
2	C6-C8-S9-H15 162°	3.8
3	C6-C8-S9-H15 61°	7.4
4	C6-C8-S9-H15 -31°	8.4
5	C6-C8-S9-H15 49°	8.8

15
C#C[C@H]1COC(=O)[C@H]1S conformer 1, 0.0 kJ/mol
C -2.2085 -1.7298 0.9295
C -1.4830 -0.7964 0.6987
C -0.5834 0.3138 0.4267
C 0.6992 0.2839 1.2655
O 1.6264 1.1026 0.5429
C 1.2826 1.1626 -0.7654
O 1.9326 1.7399 -1.5846
C -0.0086 0.3932 -0.9905
S 0.4132 -1.2632 -1.6188
H -2.8495 -2.5535 1.1248
H -1.1016 1.2555 0.6198
H 0.5724 0.7112 2.2546
H 1.0955 -0.7276 1.3377
H -0.6506 0.9120 -1.6947
H 1.2634 -0.8042 -2.5460

15
C#C[C@H]1COC(=O)[C@H]1S conformer 2, 3.8 kJ/mol
C -2.3233 1.5943 -0.1440
C -1.3363 0.9925 0.1964
C -0.1518 0.2579 0.6083
C -0.3558 -1.2556 0.7063
O 0.9705 -1.7959 0.6790
C 1.8238 -0.9305 0.0786
O 2.9799 -1.1687 -0.0914
C 1.0672 0.3325 -0.3194
S 0.6874 0.1427 -2.0881
H -3.1954 2.1249 -0.4369
H 0.1700 0.6246 1.5865
H -0.8259 -1.5648 1.6339
H -0.9157 -1.6308 -0.1486
H 1.6860 1.2091 -0.1590
H -0.2806 1.0679 -2.1016

15
C#C[C@H]1COC(=O)[C@H]1S conformer 3, 7.4 kJ/mol
C 2.1983 -1.3785 0.0415
C 1.3961 -0.5110 0.2765
C 0.4107 0.5383 0.5216
C 0.2634 1.4586 -0.6955
O -0.6560 0.7903 -1.5699
C -1.4243 -0.0859 -0.8730
O -2.2632 -0.7587 -1.3840
C -1.0222 -0.0136 0.5996
S -1.3316 -1.4885 1.5656
H 2.9123 -2.1389 -0.1579
H 0.6759 1.0958 1.4176
H -0.1600 2.4207 -0.4053
H 1.1898 1.6070 -1.2394
H -1.6563 0.7546 1.0506
H -0.5330 -2.2902 0.8519

15
C#C[C@H]1COC(=O)[C@H]1S conformer 4, 8.4 kJ/mol
C 1.5550 -1.6466 -1.5153
C 1.0921 -0.6455 -1.0323
C 0.4985 0.5696 -0.4812
C -0.8945 0.8272 -1.0758
O -1.8032 0.0587 -0.2748
C -1.2579 -0.1993 0.9352
O -1.8203 -0.8143 1.7893
C 0.1189 0.4481 1.0017
S 1.2712 -0.4332 2.0671
H 1.9700 -2.5336 -1.9257
H 1.1597 1.4161 -0.6593
H -0.9884 0.4891 -2.1017
H -1.1646 1.8805 -0.9990
H -0.0420 1.4582 1.3874
H 0.3057 -0.8751 2.8844

## C#C[C@H]1COC(=O)[C@@H]1S

conformer	shape	relative energy (kJ/mol)
1	C6-C8-S9-H15 27°	0.0
2	C6-C8-S9-H15 -178°	2.6
3	C6-C8-S9-H15 -43°	7.7
4	C6-C8-S9-H15 -177°	8.5

15
C#C[C@H]1COC(=O)[C@@H]1S conformer 1, 0.0 kJ/mol
C -1.1216 2.5506 1.1292
C -0.7700 1.4265 0.8769
C -0.3566 0.0701 0.5525
C -1.3443 -0.6687 -0.3561
O -0.5719 -1.7102 -0.9715
C 0.7440 -1.3966 -0.9495
O 1.5900 -2.1034 -1.4068
C 0.9210 -0.0411 -0.2793
S 2.4488 0.0842 0.6682
H -1.4243 3.5417 1.3606
H -0.2175 -0.5046 1.4706
H -1.7371 -0.0091 -1.1293
H -2.1618 -1.1332 0.1851
H 0.9041 0.7129 -1.0701
H 3.0971 -0.8191 -0.0805

15
C#C[C@H]1COC(=O)[C@@H]1S conformer 2, 2.6 kJ/mol
C 0.5561 -1.6543 -2.2363
C 0.2190 -0.7930 -1.4640
C -0.1850 0.2214 -0.5037
C -1.5863 0.0020 0.0746
O -1.5878 0.7245 1.3132
C -0.3207 0.8896 1.7674
O -0.0618 1.4573 2.7829
C 0.6436 0.2453 0.7808
S 2.1971 1.1542 0.7360
H 0.8488 -2.4113 -2.9209
H -0.1347 1.2106 -0.9624
H -2.3782 0.4032 -0.5488
H -1.7682 -1.0541 0.2725
H 0.8205 -0.7766 1.1233
H 2.7377 0.3815 -0.2146

15
C#C[C@H]1COC(=O)[C@@H]1S conformer 3, 7.7 kJ/mol
C 0.6884 2.4560 -1.3568
C 0.4691 1.2985 -1.1055
C 0.1862 -0.0936 -0.7614
C 1.2122 -0.6447 0.2384
O 0.7264 -0.2692 1.5336
C -0.6016 0.0156 1.4900
O -1.2233 0.3565 2.4474
C -1.1005 -0.1961 0.0670
S -1.9477 -1.7965 -0.0641
H 0.8846 3.4746 -1.5839
H 0.1369 -0.7048 -1.6599
H 1.2694 -1.7317 0.1836
H 2.2002 -0.2150 0.1148
H -1.8416 0.5553 -0.1861
H -1.0588 -2.5049 0.6429

15
C#C[C@H]1COC(=O)[C@@H]1S conformer 4, 8.5 kJ/mol
C 1.9377 -0.3894 2.0034
C 0.9266 -0.1368 1.3990
C -0.2791 0.1517 0.6242
C -0.1673 1.4860 -0.1253
O 0.5145 1.1781 -1.3478
C 0.3902 -0.1356 -1.6480
O 0.8443 -0.6264 -2.6352
C -0.4088 -0.8296 -0.5476
S -2.1095 -0.9856 -1.1735
H 2.8262 -0.6080 2.5424
H -1.1540 0.1376 1.2715
H 0.4217 2.2246 0.4071
H -1.1535 1.8813 -0.3633
H 0.0113 -1.8097 -0.3488
H -2.6004 -1.5382 -0.0581

## CSc1onc2ncc(NC(C)=O)nc12

conformer	shape	relative energy (kJ/mol)
1	C1-S2-C3-O4 1°; C8-C9-N10-C11 1°; C9-N10-C11-C12 178°	0.0
2	C1-S2-C3-O4 156°; C8-C9-N10-C11 -2°; C9-N10-C11-C12 -178°	3.4
3	C1-S2-C3-O4 -1°; C8-C9-N10-C11 -180°; C9-N10-C11-C12 0°	7.6
4	C1-S2-C3-O4 158°; C8-C9-N10-C11 178°; C9-N10-C11-C12 0°	10.2
5	C1-S2-C3-O4 177°; C8-C9-N10-C11 173°; C9-N10-C11-C12 177°	20.9

## O=Cc1cc([N+](=O)[O-])ccc1NC(=O)N1CCCNC1

conformer	shape	relative energy (kJ/mol)
1	O1-C2-C3-C4 -180°; C4-C5-N6-O7 0°; C10-C11-N12-C13 -1°; C11-N12-C13-O14 0°; N12-C13-N15-C16 -26°; hydrogen bond N12-H···O1 1.83 Å	0.0
2	O1-C2-C3-C4 -179°; C4-C5-N6-O7 0°; C10-C11-N12-C13 -4°; C11-N12-C13-O14 -4°; N12-C13-N15-C16 -174°; hydrogen bond N12-H···O1 1.82 Å	1.7
3	O1-C2-C3-C4 -180°; C4-C5-N6-O7 -1°; C10-C11-N12-C13 -2°; C11-N12-C13-O14 -1°; N12-C13-N15-C16 8°; hydrogen bond N12-H···O1 1.82 Å	3.2
4	O1-C2-C3-C4 179°; C4-C5-N6-O7 1°; C10-C11-N12-C13 6°; C11-N12-C13-O14 2°; N12-C13-N15-C16 -13°; hydrogen bond N12-H···O1 1.82 Å	8.3
5	O1-C2-C3-C4 180°; C4-C5-N6-O7 -180°; C10-C11-N12-C13 1°; C11-N12-C13-O14 -4°; N12-C13-N15-C16 4°; hydrogen bond N12-H···O1 1.83 Å	16.1